## Reaction enthalpies from bond strengths (computed, isolated molecules, 298.15 K, bond dissociation enthalpies in kcal/mol, machine-learned potential, ±0.6 kcal/mol)

CCC1CC(C(=O)OC)OC1=O + N -> CN + CCC1CC(C(=O)O)OC1=O; broken C-O in CCC1CC(C(=O)OC)OC1=O 89.5, N-H in N 107.2; formed C-N in CN 84.2, O-H in CCC1CC(C(=O)O)OC1=O 110.5; ΔH 196.7 - 194.7 = 2.0 kcal/mol

CCC1CC(C(C)(C)C)C(=O)O1 + N -> CCC1CC(N)C(=O)O1 + CC(C)C; broken C-C in CCC1CC(C(C)(C)C)C(=O)O1 81.7, N-H in N 107.2; formed C-N in CCC1CC(N)C(=O)O1 81.8, C-H in CC(C)C 96.8; ΔH 188.9 - 178.6 = 10.3 kcal/mol

CCC1CC(C(C)C)C(=O)O1 + N -> CN + CCC1CC(CC)C(=O)O1; broken C-C in CCC1CC(C(C)C)C(=O)O1 88.0, N-H in N 107.2; formed C-N in CN 84.2, C-H in CCC1CC(CC)C(=O)O1 98.7; ΔH 195.2 - 182.9 = 12.3 kcal/mol